# Bond lengths and angles (calculated, isolated molecules, atoms numbered as in the SMILES, hydrogens last)

## CCNNc1cc(OCC)nc(F)n1

bond: length (Å)
C1-C2: 1.515
C2-N3: 1.463
N3-N4: 1.398
N4-C5: 1.366
C5:C6: 1.387
C6:C7: 1.390
C7-O8: 1.334
O8-C9: 1.439
C9-C10: 1.511
C7:N11: 1.334
N11:C12: 1.317
C12-F13: 1.326
C12:N14: 1.306
N14:C5: 1.349

angle: value (degrees)
C1-C2-N3: 111.5
C2-N3-N4: 112.4
N3-N4-C5: 119.4
N4-C5-C6: 123.4
N4-C5-N14: 114.1
C6-C5-N14: 122.5
C5-C6-C7: 115.5
C6-C7-O8: 117.3
C6-C7-N11: 123.4
O8-C7-N11: 119.3
C7-O8-C9: 117.9
O8-C9-C10: 111.3
C7-N11-C12: 113.8
N11-C12-F13: 114.4

## C=CCCCCc1ccc([N+](=O)[O-])cc1

bond: length (Å)
C1=C2: 1.333
C2-C3: 1.496
C3-C4: 1.532
C4-C5: 1.525
C5-C6: 1.530
C6-C7: 1.501
C7:C8: 1.397
C8:C9: 1.386
C9:C10: 1.387
C10-N11: 1.466
N11=O12: 1.223
N11-O13: 1.223
C10:C14: 1.385
C14:C15: 1.389
C15:C7: 1.394

angle: value (degrees)
C1-C2-C3: 124.8
C2-C3-C4: 112.4
C3-C4-C5: 113.9
C4-C5-C6: 113.5
C5-C6-C7: 111.6
C6-C7-C8: 119.9
C6-C7-C15: 121.3
C8-C7-C15: 118.8
C7-C8-C9: 121.1
C8-C9-C10: 118.4
C9-C10-N11: 118.9
C9-C10-C14: 122.2
N11-C10-C14: 118.9
C10-N11-O12: 117.7

## CN[C@]1(N)C[C@H](B(O)O)[C@H](Br)C[C@]1(SC)C(C)(C)O[C@@H](C)B(O)O

bond: length (Å)
C1-N2: 1.461
N2-C3: 1.464
C3-N4: 1.452
C3-C5: 1.538
C5-C6: 1.546
C6-B7: 1.591
B7-O8: 1.364
B7-O9: 1.362
C6-C10: 1.533
C10-Br11: 1.973
C10-C12: 1.511
C12-C13: 1.556
C13-S14: 1.833
S14-C15: 1.815
C13-C16: 1.583
C16-C17: 1.530
C16-C18: 1.534
C16-O19: 1.440
O19-C20: 1.432
C20-C21: 1.525
C20-B22: 1.584
B22-O23: 1.361
B22-O24: 1.371
C13-C3: 1.615

angle: value (degrees)
C1-N2-C3: 116.2
N2-C3-N4: 105.9
N2-C3-C5: 112.5
N2-C3-C13: 108.9
N4-C3-C5: 106.2
N4-C3-C13: 115.2
C5-C3-C13: 108.2
C3-C5-C6: 114.5
C5-C6-B7: 109.3
C5-C6-C10: 109.1
B7-C6-C10: 114.4
C6-B7-O8: 124.7
C6-B7-O9: 117.6
O8-B7-O9: 117.6

## CN[C@]1(N)C[C@H](B(O)O)[C@@H](Br)C[C@]1(SC)C(C)(C)O[C@H](C)B(O)O

bond: length (Å)
C1-N2: 1.464
N2-C3: 1.463
C3-N4: 1.459
C3-C5: 1.533
C5-C6: 1.548
C6-B7: 1.579
B7-O8: 1.363
B7-O9: 1.370
C6-C10: 1.525
C10-Br11: 1.966
C10-C12: 1.516
C12-C13: 1.545
C13-S14: 1.854
S14-C15: 1.799
C13-C16: 1.581
C16-C17: 1.538
C16-C18: 1.535
C16-O19: 1.438
O19-C20: 1.442
C20-C21: 1.523
C20-B22: 1.589
B22-O23: 1.362
B22-O24: 1.356
C13-C3: 1.612

angle: value (degrees)
C1-N2-C3: 114.8
N2-C3-N4: 109.1
N2-C3-C5: 108.2
N2-C3-C13: 109.2
N4-C3-C5: 107.7
N4-C3-C13: 114.5
C5-C3-C13: 107.9
C3-C5-C6: 114.0
C5-C6-B7: 114.2
C5-C6-C10: 110.4
B7-C6-C10: 113.0
C6-B7-O8: 119.5
C6-B7-O9: 116.7
O8-B7-O9: 123.8

## C[C@H](CCl)CBr

bond: length (Å)
C1-C2: 1.524
C2-C3: 1.517
C3-Cl4: 1.787
C2-C5: 1.518
C5-Br6: 1.952

angle: value (degrees)
C1-C2-C3: 109.3
C1-C2-C5: 112.6
C3-C2-C5: 112.9
C2-C3-Cl4: 112.1
C2-C5-Br6: 112.9

## CC(C)(C)[C@H]1C[C@@]2(Oc3ccccc3F)CCCC[C@H]2S1

bond: length (Å)
C1-C2: 1.526
C2-C3: 1.530
C2-C4: 1.528
C2-C5: 1.540
C5-C6: 1.527
C6-C7: 1.522
C7-O8: 1.454
O8-C9: 1.365
C9:C10: 1.393
C10:C11: 1.391
C11:C12: 1.389
C12:C13: 1.391
C13:C14: 1.382
C14-F15: 1.341
C7-C16: 1.526
C16-C17: 1.525
C17-C18: 1.522
C18-C19: 1.523
C19-C20: 1.528
C20-S21: 1.823
S21-C5: 1.839
C20-C7: 1.530
C14:C9: 1.395

angle: value (degrees)
C1-C2-C3: 109.3
C1-C2-C4: 109.1
C1-C2-C5: 112.9
C3-C2-C4: 108.8
C3-C2-C5: 108.1
C4-C2-C5: 108.5
C2-C5-C6: 116.0
C2-C5-S21: 113.3
C6-C5-S21: 105.5
C5-C6-C7: 107.5
C6-C7-O8: 109.7
C6-C7-C16: 114.7
C6-C7-C20: 105.3
O8-C7-C16: 109.9